Calculated bond lengths and angles (isolated molecules, atoms numbered as in the SMILES, hydrogens last)

**Cc1ccc2c(c1[C@H](C)[C@H](C(F)(F)F)[Si](C)(C)C)OC[C@H]2C(=O)O**

bond	length (Å)
C1-C2	1.506
C2:C3	1.398
C3:C4	1.392
C4:C5	1.382
C5:C6	1.386
C6:C7	1.391
C7-C8	1.516
C8-C9	1.534
C8-C10	1.553
C10-C11	1.510
C11-F12	1.353
C11-F13	1.340
C11-F14	1.342
C10-Si15	1.926
Si15-C16	1.870
Si15-C17	1.870
Si15-C18	1.866
C6-O19	1.368
O19-C20	1.443
C20-C21	1.532
C21-C22	1.513
C22=O23	1.201
C22-O24	1.347
C7:C2	1.405
C21-C5	1.511
C1-H25	1.091
C1-H26	1.091
C1-H27	1.088
C3-H28	1.081
C4-H29	1.081
C8-H30	1.090
C9-H31	1.089
C9-H32	1.090
C9-H33	1.087
C10-H34	1.093
C16-H35	1.088
C16-H36	1.092
C16-H37	1.092
C17-H38	1.091
C17-H39	1.089
C17-H40	1.092
C18-H41	1.092
C18-H42	1.089
C18-H43	1.090
C20-H44	1.090
C20-H45	1.086
C21-H46	1.090
O24-H47	0.966

angle	value (degrees)
C1-C2-C3	118.8
C1-C2-C7	120.7
C3-C2-C7	120.4
C2-C3-C4	121.8
C3-C4-C5	117.9
C4-C5-C6	120.1
C4-C5-C21	131.8
C6-C5-C21	108.0
C5-C6-C7	123.3
C5-C6-O19	113.0
C7-C6-O19	123.6
C6-C7-C8	121.0
C6-C7-C2	116.3
C8-C7-C2	122.6

**Cc1ccc2c(c1OC(=O)c1cccc3ccccc13)CCCC2**

bond	length (Å)
C1-C2	1.500
C2:C3	1.393
C3:C4	1.387
C4:C5	1.395
C5:C6	1.398
C6:C7	1.392
C7-O8	1.401
O8-C9	1.359
C9=O10	1.203
C9-C11	1.488
C11:C12	1.378
C12:C13	1.408
C13:C14	1.369
C14:C15	1.416
C15:C16	1.417
C16:C17	1.369
C17:C18	1.410
C18:C19	1.372
C19:C20	1.420
C6-C21	1.509
C21-C22	1.523
C22-C23	1.522
C23-C24	1.522
C7:C2	1.387
C20:C11	1.432
C24-C5	1.510
C20:C15	1.423
C1-H25	1.088
C1-H26	1.089
C1-H27	1.091
C3-H28	1.082
C4-H29	1.083
C12-H30	1.079
C13-H31	1.080
C14-H32	1.082
C16-H33	1.082
C17-H34	1.081
C18-H35	1.081
C19-H36	1.077
C21-H37	1.091
C21-H38	1.095
C22-H39	1.094
C22-H40	1.090
C23-H41	1.090
C23-H42	1.093
C24-H43	1.094
C24-H44	1.091

angle	value (degrees)
C1-C2-C3	122.5
C1-C2-C7	120.8
C3-C2-C7	116.7
C2-C3-C4	120.8
C3-C4-C5	121.4
C4-C5-C6	119.0
C4-C5-C24	119.9
C6-C5-C24	121.0
C5-C6-C7	117.9
C5-C6-C21	122.4
C7-C6-C21	119.7
C6-C7-O8	117.9
C6-C7-C2	124.1
O8-C7-C2	117.9

**Cc1ccc2cc(C)ccc2c1**

bond	length (Å)
C1-C2	1.501
C2:C3	1.418
C3:C4	1.369
C4:C5	1.417
C5:C6	1.417
C6:C7	1.372
C7-C8	1.501
C7:C9	1.419
C9:C10	1.370
C10:C11	1.417
C11:C12	1.417
C12:C2	1.372
C11:C5	1.416
C1-H13	1.090
C1-H14	1.088
C1-H15	1.090
C3-H16	1.083
C4-H17	1.082
C6-H18	1.084
C8-H19	1.088
C8-H20	1.090
C8-H21	1.090
C9-H22	1.083
C10-H23	1.082
C12-H24	1.084

angle	value (degrees)
C1-C2-C3	119.6
C1-C2-C12	121.8
C3-C2-C12	118.6
C2-C3-C4	121.2
C3-C4-C5	120.7
C4-C5-C6	122.1
C4-C5-C11	118.5
C6-C5-C11	119.3
C5-C6-C7	121.5
C6-C7-C8	121.8
C6-C7-C9	118.6
C8-C7-C9	119.6
C7-C9-C10	121.3
C9-C10-C11	120.7

**Cc1ccc2cc(O)cc([Si](C)(C)CCN)c2c1**

bond	length (Å)
C1-C2	1.502
C2:C3	1.415
C3:C4	1.370
C4:C5	1.417
C5:C6	1.416
C6:C7	1.368
C7-O8	1.366
C7:C9	1.412
C9:C10	1.378
C10-Si11	1.885
Si11-C12	1.867
Si11-C13	1.874
Si11-C14	1.888
C14-C15	1.525
C15-N16	1.465
C10:C17	1.434
C17:C18	1.419
C18:C2	1.374
C17:C5	1.420
C1-H19	1.090
C1-H20	1.088
C1-H21	1.090
C3-H22	1.083
C4-H23	1.083
C6-H24	1.084
O8-H25	0.960
C9-H26	1.082
C12-H27	1.089
C12-H28	1.092
C12-H29	1.091
C13-H30	1.091
C13-H31	1.092
C13-H32	1.090
C14-H33	1.093
C14-H34	1.096
C15-H35	1.091
C15-H36	1.096
N16-H37	1.012
N16-H38	1.011
C18-H39	1.082

angle	value (degrees)
C1-C2-C3	119.9
C1-C2-C18	121.6
C3-C2-C18	118.5
C2-C3-C4	120.9
C3-C4-C5	121.0
C4-C5-C6	121.1
C4-C5-C17	119.1
C6-C5-C17	119.8
C5-C6-C7	119.8
C6-C7-O8	123.5
C6-C7-C9	120.6
O8-C7-C9	115.9
C7-C9-C10	121.8
C9-C10-Si11	118.1

**Cc1ccc2ccc([C@H](C)CN)cc2c1/C=N\c1ccccc1**

bond	length (Å)
C1-C2	1.505
C2:C3	1.413
C3:C4	1.370
C4:C5	1.413
C5:C6	1.417
C6:C7	1.368
C7:C8	1.419
C8-C9	1.508
C9-C10	1.527
C9-C11	1.536
C11-N12	1.455
C8:C13	1.374
C13:C14	1.419
C14:C15	1.426
C15-C16	1.488
C16=N17	1.277
N17-C18	1.412
C18:C19	1.396
C19:C20	1.388
C20:C21	1.392
C21:C22	1.391
C22:C23	1.390
C15:C2	1.384
C23:C18	1.396
C14:C5	1.418
C1-H24	1.091
C1-H25	1.091
C1-H26	1.088
C3-H27	1.082
C4-H28	1.082
C6-H29	1.083
C7-H30	1.082
C9-H31	1.095
C10-H32	1.090
C10-H33	1.089
C10-H34	1.091
C11-H35	1.092
C11-H36	1.093
N12-H37	1.013
N12-H38	1.012
C13-H39	1.082
C16-H40	1.089
C19-H41	1.081
C20-H42	1.081
C21-H43	1.080
C22-H44	1.081
C23-H45	1.081

angle	value (degrees)
C1-C2-C3	119.7
C1-C2-C15	121.0
C3-C2-C15	119.4
C2-C3-C4	121.1
C3-C4-C5	120.6
C4-C5-C6	121.5
C4-C5-C14	119.4
C6-C5-C14	119.1
C5-C6-C7	120.9
C6-C7-C8	120.8
C7-C8-C9	120.0
C7-C8-C13	118.9
C9-C8-C13	121.1
C8-C9-C10	111.9

**Cc1ccc2ccc(Nc3cnc(C(C)C)s3)c(CN)c2c1**

bond	length (Å)
C1-C2	1.502
C2:C3	1.417
C3:C4	1.368
C4:C5	1.416
C5:C6	1.412
C6:C7	1.368
C7:C8	1.414
C8-N9	1.403
N9-C10	1.398
C10:C11	1.361
C11:N12	1.371
N12:C13	1.303
C13-C14	1.503
C14-C15	1.526
C14-C16	1.528
C13:S17	1.728
C8:C18	1.390
C18-C19	1.505
C19-N20	1.474
C18:C21	1.424
C21:C22	1.424
C22:C2	1.373
C21:C5	1.422
S17:C10	1.741
C1-H23	1.090
C1-H24	1.090
C1-H25	1.088
C3-H26	1.082
C4-H27	1.083
C6-H28	1.082
C7-H29	1.080
N9-H30	1.016
C11-H31	1.079
C14-H32	1.092
C15-H33	1.090
C15-H34	1.089
C15-H35	1.089
C16-H36	1.090
C16-H37	1.089
C16-H38	1.089
C19-H39	1.088
C19-H40	1.093
N20-H41	1.012
N20-H42	1.012
C22-H43	1.081

angle	value (degrees)
C1-C2-C3	119.4
C1-C2-C22	121.3
C3-C2-C22	119.3
C2-C3-C4	120.3
C3-C4-C5	121.1
C4-C5-C6	121.1
C4-C5-C21	119.6
C6-C5-C21	119.3
C5-C6-C7	121.1
C6-C7-C8	120.0
C7-C8-N9	120.7
C7-C8-C18	120.8
N9-C8-C18	118.5
C8-N9-C10	120.3